Isomers (calculated, isolated molecules, 298.15 K)

**C11H13BrO2 (±0.03 eV)**

isomer	relative enthalpy (eV)
COc1ccc(C[C@@H](Br)CC=O)cc1	1.043
COc1ccc([C@@H](CBr)CC=O)cc1	1.088
CC(C)COC(=O)c1cccc(Br)c1	0.000

**C6H10O2S (±0.008 eV)**

isomer	relative enthalpy (eV)
C[S@@](=O)/C=C\C[C@H]1CO1	0.070
C[S@@](=O)/C=C/C[C@H]1CO1	0.020
C[S@@](=O)/C=C/C[C@@H]1CO1	0.000
C[S@@](=O)/C=C\C[C@@H]1CO1	0.061

**C12H12N6O3S3 (±0.015 eV)**

isomer	relative enthalpy (eV)
O=C(Nc1ncncn1)[C@@H]1SCS[C@H]1NS(=O)(=O)c1cccnc1	0.000
O=C(Nc1ncncn1)[C@@H]1SCS[C@@H]1NS(=O)(=O)c1cccnc1	0.024

**C4H7NO4S (±0.009 eV)**

isomer	relative enthalpy (eV)
CC(=O)O/N=C/S(C)(=O)=O	0.000
CC(=O)O/N=C\S(C)(=O)=O	0.142